# Proton affinities, calculated (gas phase, 298.15 K, from a machine-learned potential, ±0.5 kcal/mol)

## N#CC1COC(C=O)C1

| ion formed | atom | proton affinity (kcal/mol) |
| --- | --- | --- |
| N#CC1COC(C=[OH+])C1 | O | 191.6 |
| [NH+]#CC1COC(C=O)C1 | N | 191.1 |
| N#CC1C[OH+]C(C=O)C1 | O | 189.7 |

## N#CC1COC(CN)C1

| ion formed | atom | proton affinity (kcal/mol) |
| --- | --- | --- |
| N#CC1COC(C[NH3+])C1 | N | 223.6 |
| [NH+]#CC1COC(CN)C1 | N | 196.8 |

## N#CC1COC(CO)C1

| ion formed | atom | proton affinity (kcal/mol) |
| --- | --- | --- |
| N#CC1COC(C[OH2+])C1 | O | 196.6 |
| N#CC1C[OH+]C(CO)C1 | O | 194.0 |
| [NH+]#CC1COC(CO)C1 | N | 191.7 |

## N#CC1COC(Cl)C1

| ion formed | atom | proton affinity (kcal/mol) |
| --- | --- | --- |
| [NH+]#CC1COC(Cl)C1 | N | 188.7 |
| N#CC1C[OH+]C(Cl)C1 | O | 175.9 |

## N#CC1COC(F)C1

| ion formed | atom | proton affinity (kcal/mol) |
| --- | --- | --- |
| [NH+]#CC1COC(F)C1 | N | 188.4 |
| N#CC1C[OH+]C(F)C1 | O | 174.3 |

## N#CC1COC(O)C1

| ion formed | atom | proton affinity (kcal/mol) |
| --- | --- | --- |
| [NH+]#CC1COC(O)C1 | N | 193.0 |
| N#CC1C[OH+]C(O)C1 | O | 185.8 |